Isomers of C2H6BrOPS, computed (gas phase, 298.15 K, ±0.16 kcal/mol):

| isomer | relative enthalpy (kcal/mol) |
| --- | --- |
| C[S@@](=O)[P@@H]CBr | 1.1 |
| C[S@@](=O)[P@H]CBr | 0.0 |